Calculated bond dissociation enthalpies (gas phase, 298.15 K, ±1.8 kJ/mol)

NCC=CCC(N)=O:

bond	radicals formed	bond dissociation enthalpy (kJ/mol)
C-N	amino radical, [NH2] + [CH2]C=CCC(N)=O	302
C-C	[CH2]N + [CH]=CCC(N)=O	401
C-C	[CH]=CCN + [CH2]C(N)=O	416
C-C	[CH2]C=CCN + N[C]=O	311
C-N	NCC=CC[C]=O + amino radical, [NH2]	419
N-H	[NH]CC=CCC(N)=O + hydrogen atom, [H]	422
C-H	N[CH]C=CCC(N)=O + hydrogen atom, [H]	337
C-H	NC[C]=CCC(N)=O + hydrogen atom, [H]	455
C-H	NCC=[C]CC(N)=O + hydrogen atom, [H]	454
C-H	NCC=C[CH]C(N)=O + hydrogen atom, [H]	349
N-H	[NH]C(=O)CC=CCN + hydrogen atom, [H]	480

NCC=CCCO:

bond	radicals formed	bond dissociation enthalpy (kJ/mol)
C-N	amino radical, [NH2] + [CH2]C=CCCO	300
C-C	[CH2]N + [CH]=CCCO	394
C-C	[CH]=CCN + [CH2]CO	429
C-C	[CH2]C=CCN + [CH2]O	307
C-O	[CH2]CC=CCN + hydroxyl radical, [OH]	401
N-H	[NH]CC=CCCO + hydrogen atom, [H]	421
C-H	N[CH]C=CCCO + hydrogen atom, [H]	325
C-H	NC[C]=CCCO + hydrogen atom, [H]	457
C-H	NCC=[C]CCO + hydrogen atom, [H]	446
C-H	NCC=C[CH]CO + hydrogen atom, [H]	368
C-H	NCC=CC[CH]O + hydrogen atom, [H]	387
O-H	NCC=CCC[O] + hydrogen atom, [H]	445

NCC=CCCc1ccccc1:

bond	radicals formed	bond dissociation enthalpy (kJ/mol)
C-N	amino radical, [NH2] + [CH2]C=CCCc1ccccc1	299
C-C	[CH2]N + [CH]=CCCc1ccccc1	395
C-C	[CH]=CCN + [CH2]Cc1ccccc1	427
C-C	[CH2]C=CCN + benzyl radical, [CH2]c1ccccc1	266
C-C	[CH2]CC=CCN + phenyl radical, [c]1ccccc1	434
N-H	[NH]CC=CCCc1ccccc1 + hydrogen atom, [H]	422
C-H	N[CH]C=CCCc1ccccc1 + hydrogen atom, [H]	327
C-H	NC[C]=CCCc1ccccc1 + hydrogen atom, [H]	451
C-H	NCC=[C]CCc1ccccc1 + hydrogen atom, [H]	448
C-H	NCC=C[CH]Cc1ccccc1 + hydrogen atom, [H]	362
C-H	NCC=CC[CH]c1ccccc1 + hydrogen atom, [H]	373
C-H	NCC=CCCc1[c]cccc1 + hydrogen atom, [H]	472
C-H	NCC=CCCc1c[c]ccc1 + hydrogen atom, [H]	471
C-H	NCC=CCCc1cc[c]cc1 + hydrogen atom, [H]	473

NCC=CCN:

bond	radicals formed	bond dissociation enthalpy (kJ/mol)
C-N	amino radical, [NH2] + [CH2]C=CCN	297
C-C	[CH2]N + [CH]=CCN	392
N-H	[NH]CC=CCN + hydrogen atom, [H]	421
C-H	N[CH]C=CCN + hydrogen atom, [H]	325
C-H	NC[C]=CCN + hydrogen atom, [H]	455

NCC=CCO:

bond	radicals formed	bond dissociation enthalpy (kJ/mol)
C-N	amino radical, [NH2] + [CH2]C=CCO	297
C-C	[CH2]N + [CH]=CCO	392
C-C	[CH]=CCN + [CH2]O	409
C-O	[CH2]C=CCN + hydroxyl radical, [OH]	332
N-H	[NH]CC=CCO + hydrogen atom, [H]	420
C-H	N[CH]C=CCO + hydrogen atom, [H]	322
C-H	NC[C]=CCO + hydrogen atom, [H]	453
C-H	NCC=[C]CO + hydrogen atom, [H]	446
C-H	NCC=C[CH]O + hydrogen atom, [H]	311
O-H	NCC=CC[O] + hydrogen atom, [H]	442

NCC=CCS:

bond	radicals formed	bond dissociation enthalpy (kJ/mol)
C-N	amino radical, [NH2] + [CH2]C=CCS	296
C-C	[CH2]N + [CH]=CCS	394
C-C	[CH]=CCN + [CH2]S	399
C-S	[CH2]C=CCN + sulfanyl radical, [SH]	254
N-H	[NH]CC=CCS + hydrogen atom, [H]	420
C-H	N[CH]C=CCS + hydrogen atom, [H]	327
C-H	NC[C]=CCS + hydrogen atom, [H]	458
C-H	NCC=[C]CS + hydrogen atom, [H]	454
C-H	NCC=C[CH]S + hydrogen atom, [H]	348
S-H	NCC=CC[S] + hydrogen atom, [H]	367

NCC=CP(=O)(O)O:

bond	radicals formed	bond dissociation enthalpy (kJ/mol)
C-N	amino radical, [NH2] + [CH2]C=CP(=O)(O)O	310
C-C	[CH2]N + [CH]=CP(=O)(O)O	407
C-P	[CH]=CCN + O=[P](O)O	442
O-P	NCC=C[P](=O)O + hydroxyl radical, [OH]	514
N-H	[NH]CC=CP(=O)(O)O + hydrogen atom, [H]	426
C-H	N[CH]C=CP(=O)(O)O + hydrogen atom, [H]	312
C-H	NC[C]=CP(=O)(O)O + hydrogen atom, [H]	447
C-H	NCC=[C]P(=O)(O)O + hydrogen atom, [H]	446
O-H	NCC=CP([O])(=O)O + hydrogen atom, [H]	482

NCCC=CBr:

bond	radicals formed	bond dissociation enthalpy (kJ/mol)
C-N	amino radical, [NH2] + [CH2]CC=CBr	363
C-C	[CH2]N + [CH2]C=CBr	282
C-C	[CH2]CN + [CH]=CBr	424
C-Br	[CH]=CCCN + bromine atom, [Br]	339
N-H	[NH]CCC=CBr + hydrogen atom, [H]	418
C-H	N[CH]CC=CBr + hydrogen atom, [H]	385
C-H	NC[CH]C=CBr + hydrogen atom, [H]	363
C-H	NCC[C]=CBr + hydrogen atom, [H]	443
C-H	NCCC=[C]Br + hydrogen atom, [H]	455